Computed bond lengths and angles (isolated molecules, atoms numbered as in the SMILES, hydrogens last)

C=C(C)CC(=O)/N=C/CCO

| bond | length (Å) |
| --- | --- |
| C1=C2 | 1.334 |
| C2-C3 | 1.499 |
| C2-C4 | 1.506 |
| C4-C5 | 1.513 |
| C5=O6 | 1.207 |
| C5-N7 | 1.418 |
| N7=C8 | 1.274 |
| C8-C9 | 1.492 |
| C9-C10 | 1.519 |
| C10-O11 | 1.414 |
| C1-H12 | 1.081 |
| C1-H13 | 1.081 |
| C3-H14 | 1.093 |
| C3-H15 | 1.087 |
| C3-H16 | 1.091 |
| C4-H17 | 1.091 |
| C4-H18 | 1.089 |
| C8-H19 | 1.093 |
| C9-H20 | 1.093 |
| C9-H21 | 1.095 |
| C10-H22 | 1.088 |
| C10-H23 | 1.093 |
| O11-H24 | 0.963 |

| angle | value (degrees) |
| --- | --- |
| C1-C2-C3 | 122.6 |
| C1-C2-C4 | 121.7 |
| C3-C2-C4 | 115.7 |
| C2-C4-C5 | 111.9 |
| C4-C5-O6 | 124.4 |
| C4-C5-N7 | 112.6 |
| O6-C5-N7 | 123.0 |
| C5-N7-C8 | 116.6 |
| N7-C8-C9 | 121.5 |
| C8-C9-C10 | 113.2 |
| C9-C10-O11 | 112.0 |

C=C(C)CC(=O)/N=C\[N+](=O)[O-]

| bond | length (Å) |
| --- | --- |
| C1=C2 | 1.335 |
| C2-C3 | 1.499 |
| C2-C4 | 1.504 |
| C4-C5 | 1.518 |
| C5=O6 | 1.199 |
| C5-N7 | 1.423 |
| N7=C8 | 1.242 |
| C8-N9 | 1.499 |
| N9=O10 | 1.220 |
| N9-O11 | 1.217 |
| C1-H12 | 1.082 |
| C1-H13 | 1.081 |
| C3-H14 | 1.091 |
| C3-H15 | 1.091 |
| C3-H16 | 1.088 |
| C4-H17 | 1.089 |
| C4-H18 | 1.092 |
| C8-H19 | 1.082 |

| angle | value (degrees) |
| --- | --- |
| C1-C2-C3 | 122.7 |
| C1-C2-C4 | 120.9 |
| C3-C2-C4 | 116.4 |
| C2-C4-C5 | 116.2 |
| C4-C5-O6 | 124.0 |
| C4-C5-N7 | 115.8 |
| O6-C5-N7 | 119.9 |
| C5-N7-C8 | 126.4 |
| N7-C8-N9 | 123.6 |
| C8-N9-O10 | 115.1 |
| C8-N9-O11 | 118.0 |
| O10-N9-O11 | 126.9 |

C=C(C)CC(=O)/N=C/c1ccc(C)cc1

| bond | length (Å) |
| --- | --- |
| C1=C2 | 1.334 |
| C2-C3 | 1.498 |
| C2-C4 | 1.500 |
| C4-C5 | 1.512 |
| C5=O6 | 1.209 |
| C5-N7 | 1.418 |
| N7=C8 | 1.279 |
| C8-C9 | 1.460 |
| C9:C10 | 1.393 |
| C10:C11 | 1.390 |
| C11:C12 | 1.392 |
| C12-C13 | 1.501 |
| C12:C14 | 1.400 |
| C14:C15 | 1.383 |
| C15:C9 | 1.399 |
| C1-H16 | 1.081 |
| C1-H17 | 1.082 |
| C3-H18 | 1.088 |
| C3-H19 | 1.089 |
| C3-H20 | 1.092 |
| C4-H21 | 1.094 |
| C4-H22 | 1.092 |
| C8-H23 | 1.093 |
| C10-H24 | 1.083 |
| C11-H25 | 1.082 |
| C13-H26 | 1.088 |
| C13-H27 | 1.091 |
| C13-H28 | 1.089 |
| C14-H29 | 1.082 |
| C15-H30 | 1.081 |

| angle | value (degrees) |
| --- | --- |
| C1-C2-C3 | 122.6 |
| C1-C2-C4 | 120.9 |
| C3-C2-C4 | 116.5 |
| C2-C4-C5 | 114.4 |
| C4-C5-O6 | 124.7 |
| C4-C5-N7 | 112.4 |
| O6-C5-N7 | 122.9 |
| C5-N7-C8 | 115.4 |
| N7-C8-C9 | 122.7 |
| C8-C9-C10 | 119.2 |
| C8-C9-C15 | 121.6 |
| C10-C9-C15 | 119.2 |
| C9-C10-C11 | 120.4 |
| C10-C11-C12 | 120.7 |

C=C(C)CC(=O)/N=C/c1ccc(Cl)cc1

| bond | length (Å) |
| --- | --- |
| C1=C2 | 1.334 |
| C2-C3 | 1.498 |
| C2-C4 | 1.500 |
| C4-C5 | 1.511 |
| C5=O6 | 1.208 |
| C5-N7 | 1.420 |
| N7=C8 | 1.277 |
| C8-C9 | 1.462 |
| C9:C10 | 1.394 |
| C10:C11 | 1.389 |
| C11:C12 | 1.388 |
| C12-Cl13 | 1.728 |
| C12:C14 | 1.393 |
| C14:C15 | 1.384 |
| C15:C9 | 1.398 |
| C1-H16 | 1.081 |
| C1-H17 | 1.082 |
| C3-H18 | 1.089 |
| C3-H19 | 1.092 |
| C3-H20 | 1.088 |
| C4-H21 | 1.092 |
| C4-H22 | 1.094 |
| C8-H23 | 1.093 |
| C10-H24 | 1.082 |
| C11-H25 | 1.079 |
| C14-H26 | 1.080 |
| C15-H27 | 1.080 |

| angle | value (degrees) |
| --- | --- |
| C1-C2-C3 | 122.7 |
| C1-C2-C4 | 120.7 |
| C3-C2-C4 | 116.6 |
| C2-C4-C5 | 114.4 |
| C4-C5-O6 | 125.0 |
| C4-C5-N7 | 112.2 |
| O6-C5-N7 | 122.8 |
| C5-N7-C8 | 115.3 |
| N7-C8-C9 | 122.5 |
| C8-C9-C10 | 119.1 |
| C8-C9-C15 | 121.3 |
| C10-C9-C15 | 119.5 |
| C9-C10-C11 | 120.7 |
| C10-C11-C12 | 118.8 |

C=C(C)CC(=O)/N=C\c1ccc(Cl)cc1

| bond | length (Å) |
| --- | --- |
| C1=C2 | 1.334 |
| C2-C3 | 1.499 |
| C2-C4 | 1.509 |
| C4-C5 | 1.519 |
| C5=O6 | 1.211 |
| C5-N7 | 1.396 |
| N7=C8 | 1.271 |
| C8-C9 | 1.475 |
| C9:C10 | 1.397 |
| C10:C11 | 1.388 |
| C11:C12 | 1.389 |
| C12-Cl13 | 1.729 |
| C12:C14 | 1.390 |
| C14:C15 | 1.387 |
| C15:C9 | 1.397 |
| C1-H16 | 1.082 |
| C1-H17 | 1.082 |
| C3-H18 | 1.088 |
| C3-H19 | 1.091 |
| C3-H20 | 1.092 |
| C4-H21 | 1.088 |
| C4-H22 | 1.089 |
| C8-H23 | 1.089 |
| C10-H24 | 1.080 |
| C11-H25 | 1.080 |
| C14-H26 | 1.080 |
| C15-H27 | 1.082 |

| angle | value (degrees) |
| --- | --- |
| C1-C2-C3 | 122.9 |
| C1-C2-C4 | 121.1 |
| C3-C2-C4 | 116.1 |
| C2-C4-C5 | 109.9 |
| C4-C5-O6 | 123.5 |
| C4-C5-N7 | 113.2 |
| O6-C5-N7 | 123.1 |
| C5-N7-C8 | 126.5 |
| N7-C8-C9 | 129.0 |
| C8-C9-C10 | 123.0 |
| C8-C9-C15 | 117.7 |
| C10-C9-C15 | 119.3 |
| C9-C10-C11 | 120.2 |
| C10-C11-C12 | 119.5 |

C=C/C=N\C(=O)CBr

| bond | length (Å) |
| --- | --- |
| C1=C2 | 1.337 |
| C2-C3 | 1.458 |
| C3=N4 | 1.276 |
| N4-C5 | 1.396 |
| C5=O6 | 1.209 |
| C5-C7 | 1.510 |
| C7-Br8 | 1.943 |
| C1-H9 | 1.082 |
| C1-H10 | 1.079 |
| C2-H11 | 1.081 |
| C3-H12 | 1.088 |
| C7-H13 | 1.082 |
| C7-H14 | 1.084 |

| angle | value (degrees) |
| --- | --- |
| C1-C2-C3 | 120.4 |
| C2-C3-N4 | 126.9 |
| C3-N4-C5 | 121.7 |
| N4-C5-O6 | 123.8 |
| N4-C5-C7 | 114.0 |
| O6-C5-C7 | 121.9 |
| C5-C7-Br8 | 109.2 |